## Star of single atoms of H, H20, computed

Start (Å):
H -0.21 2.30 -0.00
H -0.57 1.43 -0.08
H -0.94 0.51 -0.04
H -1.04 -0.24 0.10
H -1.51 -1.17 0.03
H -1.63 -2.05 -0.04
H -0.80 -1.77 -0.09
H -0.06 -1.27 0.03
H 0.63 -0.66 0.00
H 1.30 -0.30 0.02
H 2.10 0.39 -0.03
H 2.73 0.85 -0.01
H 1.45 0.97 -0.01
H 0.39 0.95 -0.05
H -1.31 0.94 -0.04
H -2.10 0.89 -0.02
H -1.97 0.31 0.03
H 0.74 -1.69 -0.03
H 1.53 -2.31 -0.01
H 1.40 -1.20 -0.00

Relaxed: 10 H2
Energy released: 2933 kJ/mol, ±2%

* * *

## Stick-man of single atoms of B and N, B9N9

Start (Å):
B 0.66 1.32 0.05
B -0.78 1.29 -0.11
B -1.46 -0.09 -0.00
B -0.74 -1.28 0.12
B 0.79 -1.29 0.02
N -0.02 -2.93 -0.04
N -0.05 -4.46 -0.01
N -0.16 -5.86 0.06
B -3.42 -2.92 0.03
B -2.03 -2.92 0.04
B 2.14 -1.80 -0.03
B 3.36 -1.04 0.02
N -2.52 -9.76 -0.01
N -1.74 -8.72 0.01
N -1.05 -7.64 -0.05
N 1.10 -7.50 -0.11
N 1.70 -8.64 -0.02
N 2.40 -9.71 -0.02

Relaxed: B9N, N6 and N2
Energy released: 496 kcal/mol, ±2%

Heated to 2200 K, 1.5 ps at each temperature: B9N and 4 N2 (nitrogen)